Geometry and vibrations (calculated, gas phase, Å, at the energy minimum)

**CS(=O)(=O)C1C=CCC=C1, C7H10O2S**

20
CS(=O)(=O)C1C=CCC=C1 C7H10O2S
S 1.0612 -0.9756 -1.4652
C -1.5094 1.2316 0.1433
C -0.2055 -1.1608 0.9282
C 2.0045 0.3797 -0.8388
C -0.5007 -0.2628 1.8684
C -1.1428 1.0579 1.5831
H 0.2579 -2.1025 1.1877
H 2.1913 0.2251 0.2197
H -0.4731 1.8676 1.8927
O 0.7377 -0.7012 -2.8359
H -2.0336 1.1765 2.2071
H -2.0505 2.1301 -0.1249
C -0.4768 -0.9241 -0.5233
O 1.7390 -2.1918 -1.1185
H -0.9933 -1.7832 -0.9656
H 2.9361 0.3629 -1.3992
H -1.5073 0.5165 -1.8344
H -0.2802 -0.4928 2.9031
H 1.4647 1.3044 -1.0205
C -1.2193 0.3425 -0.8069

Frequencies (harmonic, cm-1): 55, 64, 166, 183, 201, 274, 303, 362, 362, 458, 464, 521, 578, 581, 635, 732, 745, 875, 881, 917, 958, 969, 976, 983, 1004, 1007, 1015, 1093, 1159, 1176, 1222, 1227, 1244, 1344, 1346, 1369, 1384, 1417, 1442, 1455, 1465, 1473, 1684, 1731, 3009, 3026, 3036, 3065, 3170, 3170, 3171, 3180, 3198, 3199
Zero-point energy: 101.1 kcal/mol
Entropy at 298.15 K (vibrations below 60 cm^-1 counted as 60): 406.8 J/(mol K)
Rotational constants (GHz): 2.273, 0.907, 0.808

**C[S@](=O)[C@@H]1C=C[C@H](C(N)=O)C=C1, C8H11NO2S**

23
C[S@](=O)[C@@H]1C=C[C@H](C(N)=O)C=C1 C8H11NO2S
H -2.8382 -0.6529 0.7343
H 3.8779 1.2590 -0.1582
O -3.6649 0.4878 -1.2259
H 3.5255 0.2697 1.2820
C -1.9294 -0.3586 0.2055
C -2.4699 0.4484 -0.9910
C -1.0787 0.4674 1.1192
C 3.0905 0.8478 0.4679
C -1.2211 -1.5911 -0.2690
H 0.5191 -2.7543 -0.3989
H 2.4556 1.6483 0.8382
N -1.5349 1.0804 -1.7253
S 2.1161 -0.2284 -0.5867
H -1.8470 1.5563 -2.5521
C 0.2065 0.2130 1.3714
H 0.7442 0.8322 2.0764
H -1.5645 1.2969 1.6174
C 0.0649 -1.8451 -0.0264
H -1.8121 -2.3034 -0.8305
H 1.6212 -1.4121 1.3900
C 0.9526 -0.8872 0.7012
H -0.5415 0.9515 -1.5722
O 1.3281 0.6746 -1.4672

Frequencies (harmonic, cm-1): 30, 58, 129, 136, 151, 201, 230, 256, 279, 339, 372, 380, 446, 482, 488, 553, 580, 606, 658, 677, 703, 745, 793, 795, 898, 904, 945, 951, 960, 997, 1002, 1008, 1029, 1097, 1114, 1125, 1180, 1188, 1223, 1260, 1330, 1348, 1367, 1384, 1409, 1441, 1454, 1479, 1661, 1676, 1719, 1759, 3033, 3048, 3055, 3153, 3163, 3167, 3170, 3186, 3190, 3461, 3686
Zero-point energy: 114.8 kcal/mol
Entropy at 298.15 K (vibrations below 60 cm^-1 counted as 60): 448.6 J/(mol K)
Rotational constants (GHz): 1.608, 0.574, 0.527

**C[S@](=O)[C@@H]1C=C[C@H](CC#N)C=C1, C9H11NOS**

23
C[S@](=O)[C@@H]1C=C[C@H](CC#N)C=C1 C9H11NOS
H -2.3248 -1.7900 0.5538
H -1.6263 -1.8931 -1.7577
C -0.2122 1.1462 -0.8990
H 0.9133 -1.6437 -2.5900
H 1.0766 1.3302 2.4562
C 1.0304 -0.7373 -1.9954
H -0.7501 0.2060 -2.7183
C -0.6067 1.2044 0.3736
N 2.5925 0.9250 -3.2803
H 1.4736 -1.0045 -1.0355
O 1.2798 -1.1147 1.2053
C -0.3488 -0.0857 -1.7430
H 0.2258 2.0183 -1.3683
S 0.1376 -0.8297 2.1061
C -1.6670 -1.0323 0.1488
C -1.1674 0.0218 1.0824
H -0.4968 2.1253 0.9297
C 1.9222 0.1739 -2.7114
H 1.3629 0.2138 3.8138
H -1.9281 0.2992 1.8160
H -0.2394 0.9750 3.6332
C -1.2738 -1.0891 -1.1232
C 0.6270 0.5812 3.1033

Frequencies (harmonic, cm-1): 48, 65, 102, 121, 152, 177, 224, 261, 288, 295, 354, 376, 396, 476, 491, 521, 579, 606, 672, 700, 751, 800, 827, 906, 931, 946, 950, 959, 993, 1001, 1008, 1036, 1063, 1107, 1118, 1176, 1188, 1218, 1228, 1294, 1328, 1352, 1356, 1387, 1420, 1440, 1454, 1478, 1484, 1678, 1724, 2294, 3025, 3045, 3051, 3057, 3114, 3151, 3161, 3163, 3171, 3187, 3192
Zero-point energy: 114.5 kcal/mol
Entropy at 298.15 K (vibrations below 60 cm^-1 counted as 60): 452.9 J/(mol K)
Rotational constants (GHz): 1.398, 0.573, 0.512

**C[S@](=O)[C@@H]1C=C[C@@H](CCO)C=C1, C9H14O2S**

26
C[S@](=O)[C@@H]1C=C[C@@H](CCO)C=C1 C9H14O2S
C 0.2440 1.4593 2.9834
H 0.6654 -2.3347 -1.9206
O -0.3529 -1.1360 -4.2296
H 0.8868 -0.6339 1.3162
C -1.5404 0.0680 -0.6499
H 0.3065 0.2689 4.5294
H -1.5618 -0.0159 1.4336
H -0.8464 1.5067 2.9164
C 0.6910 0.3000 -1.7498
H 0.5831 2.3373 3.5388
H 0.5334 2.3689 1.0758
H 1.2833 0.3659 -2.6529
H -1.1690 0.9719 -2.5563
C -0.9482 0.0802 0.5463
O 0.6515 0.2627 3.6360
C 0.5282 0.2331 0.7519
C -0.7804 0.1637 -1.9288
H 2.3491 0.3979 -0.4830
H -2.6171 -0.0314 -0.7194
S -1.1781 -1.2883 -3.0061
H 1.9489 1.5329 1.7088
C -0.3950 -2.5589 -2.0119
C 1.2707 0.3050 -0.5484
H -0.5431 -3.4928 -2.5479
H -0.8733 -2.6018 -1.0352
C 0.8638 1.4713 1.6029

Frequencies (harmonic, cm-1): 24, 39, 66, 120, 129, 152, 188, 226, 259, 274, 312, 326, 351, 407, 446, 482, 521, 581, 598, 667, 701, 760, 777, 824, 898, 921, 931, 950, 963, 991, 999, 1006, 1016, 1080, 1087, 1106, 1108, 1139, 1184, 1188, 1210, 1226, 1250, 1293, 1327, 1329, 1348, 1370, 1394, 1419, 1445, 1455, 1455, 1464, 1481, 1536, 1677, 1724, 3015, 3021, 3027, 3035, 3047, 3054, 3089, 3153, 3155, 3156, 3160, 3176, 3190, 3861
Zero-point energy: 136.3 kcal/mol
Entropy at 298.15 K (vibrations below 60 cm^-1 counted as 60): 473.0 J/(mol K)
Rotational constants (GHz): 2.232, 0.374, 0.364

**C[S@](=O)[C@@H]1C=C[C@H](c2ccccc2)C=C1, C13H14OS**

29
C[S@](=O)[C@@H]1C=C[C@H](c2ccccc2)C=C1 C13H14OS
C -1.3331 1.1169 -0.2759
H -2.5192 -2.5036 0.6097
C -1.6395 -2.2136 1.1705
H 1.4818 -1.1707 3.1791
H -2.2657 -0.7128 -0.7941
C 0.2875 0.1969 -2.4034
H 0.9394 -0.1273 -3.2060
H -1.9316 1.4404 0.5672
H 0.1300 -3.1084 3.9197
C 0.1106 1.6656 -2.2156
S 1.7511 2.5119 -2.1579
C -1.2638 -0.3650 -0.5148
H -0.1666 -1.7631 -1.8276
C 0.6071 -1.4675 2.6172
H -1.8754 -3.7700 2.6283
H -0.8192 3.0840 -0.8201
H -0.2980 2.1236 -3.1229
H 0.8321 0.0917 1.1608
C -0.8845 -1.1240 0.7442
H 2.3833 0.7682 -0.6537
C 2.3180 1.8533 -0.5890
H 1.6267 2.1634 0.1921
C -1.2773 -2.9281 2.3089
C -0.7251 2.0279 -1.0375
C 0.2426 -0.7576 1.4800
O 1.4667 3.9502 -1.9363
H 3.3017 2.2824 -0.4168
C -0.3274 -0.7082 -1.6406
C -0.1522 -2.5567 3.0345

Frequencies (harmonic, cm-1): 11, 49, 67, 108, 119, 169, 214, 231, 252, 276, 306, 329, 382, 410, 418, 478, 540, 548, 584, 602, 628, 684, 709, 712, 747, 774, 811, 858, 874, 902, 923, 929, 953, 968, 988, 988, 1000, 1006, 1010, 1020, 1032, 1050, 1099, 1109, 1113, 1173, 1182, 1198, 1207, 1220, 1227, 1265, 1327, 1333, 1338, 1351, 1366, 1404, 1439, 1456, 1466, 1488, 1530, 1633, 1651, 1674, 1721, 2995, 3018, 3043, 3150, 3156, 3159, 3162, 3169, 3176, 3180, 3188, 3189, 3197, 3208
Zero-point energy: 148.1 kcal/mol
Entropy at 298.15 K (vibrations below 60 cm^-1 counted as 60): 486.4 J/(mol K)
Rotational constants (GHz): 1.311, 0.291, 0.267

**C[S@](=O)C1C=CCC=C1, C7H10OS**

19
C[S@](=O)C1C=CCC=C1 C7H10OS
H 0.4920 1.0160 -1.8089
H -1.9026 1.3672 -0.2115
C -1.1175 0.7930 0.2614
H -0.3098 2.4456 1.2511
S -0.8849 -0.9259 -1.8831
H 0.8709 -0.0734 -3.1743
C -0.0155 -1.4154 0.6762
C 0.8908 0.6525 1.7376
H 0.0156 -2.4890 0.5370
C -1.0706 -0.6606 -0.0600
C 0.8698 -0.8211 1.4780
H 0.8558 0.8353 2.8160
H -2.0531 -1.1175 0.0931
C -0.2281 1.3824 1.0621
H 1.4352 -0.4874 -1.5309
H 1.6122 -1.4247 1.9852
C 0.6444 -0.0172 -2.1128
O -1.9554 -0.1279 -2.5292
H 1.8508 1.0682 1.4129

Frequencies (harmonic, cm-1): 57, 68, 170, 189, 219, 285, 310, 372, 398, 478, 568, 579, 608, 692, 742, 816, 874, 907, 947, 960, 972, 981, 996, 1004, 1012, 1095, 1109, 1178, 1212, 1226, 1226, 1327, 1352, 1385, 1417, 1443, 1456, 1465, 1473, 1681, 1727, 3008, 3031, 3032, 3047, 3154, 3160, 3160, 3167, 3180, 3195
Zero-point energy: 97.4 kcal/mol
Entropy at 298.15 K (vibrations below 60 cm^-1 counted as 60): 395.5 J/(mol K)
Rotational constants (GHz): 2.738, 1.025, 0.953